**Geometry (calculated, isolated molecules, Å, at the energy minimum)**

19
C5H10O2S2
H 0.79 -1.54 -1.27
H 1.10 -2.99 1.07
C -1.22 0.90 -1.13
H -1.32 2.96 -0.60
H -2.63 1.99 0.08
C 0.29 0.65 -1.37
C 0.85 -2.13 1.69
S -1.44 -0.81 -0.46
H -1.78 1.00 -2.05
H 0.92 1.40 -0.90
O 2.69 -0.75 0.46
C 0.36 -0.73 -0.68
H 0.54 0.57 -2.42
C -1.56 2.00 -0.15
S 1.31 -0.65 0.84
H 1.44 -2.13 2.60
H -1.00 1.88 0.77
O 0.87 0.47 1.61
H -0.21 -2.09 1.92

Structure: C[C@H]1C[C@@H](S(C)(=O)=O)S1

20
C8H10O2
C 0.68 1.21 -2.00
H -1.41 -3.92 2.15
C -0.68 -1.96 1.81
C -1.20 0.15 -0.78
H -1.15 2.16 -1.37
O 0.38 -1.41 1.79
O -1.70 -1.65 0.91
C 2.28 2.52 -0.60
H -0.35 -3.27 3.44
H 1.34 0.77 0.05
C -0.83 1.19 -1.74
H 2.42 3.25 -1.39
H -2.04 -2.71 3.26
H 2.83 2.68 0.32
C -1.14 -3.04 2.73
H -1.36 1.01 -2.68
C -1.41 -0.71 0.03
C 1.47 1.48 -0.76
H 0.90 1.98 -2.75
H 0.97 0.25 -2.42

Structure: C=CCCC#COC(C)=O

30
C12H15NOS
H -1.60 -1.49 -1.09
C 1.44 1.21 1.09
H 0.06 1.09 -3.64
H -2.40 0.93 -3.68
C 0.80 -1.40 1.48
H -2.43 1.14 0.62
H 3.13 0.16 3.05
C -1.88 1.02 -2.74
N -1.36 -2.47 -1.08
C 1.71 1.62 2.51
C -0.49 1.10 -2.71
H 1.15 2.50 2.82
H 1.98 1.87 0.40
O 0.04 1.35 0.93
C -2.58 1.04 -1.53
H 0.71 -1.21 2.54
H -1.42 -2.79 -2.04
H 0.30 -3.67 -0.72
S 2.03 -0.46 0.64
C 0.03 -2.31 0.88
C 2.57 1.04 3.34
H -0.68 -2.85 1.49
H -3.66 0.97 -1.53
C 0.20 1.21 -1.51
C -1.90 1.14 -0.33
C -0.51 1.23 -0.32
H 0.75 -2.01 -1.11
C 0.01 -2.63 -0.58
H 2.72 1.43 4.34
H 1.28 1.26 -1.52

Structure: C=C[C@H](Oc1ccccc1)S/C=C\CN